## Conformers, calculated (gas phase, atoms numbered as in the SMILES, hydrogens last, ±0.004 eV)

### O=S(=O)(N[C@H]1CCO[C@H]2CCCC[C@H]12)c1ncno1

conformer,shape,energy above the lowest (eV)
1,O1-S2-N4-C5 -41°; S2-N4-C5-C6 106°; O1-S2-C15-N16 22°; N4 on C5 equatorial; C10 on C9 equatorial; C13 on C14 equatorial; O8 on C9 equatorial; C5 on C14 equatorial,0.000
2,O1-S2-N4-C5 -38°; S2-N4-C5-C6 108°; O1-S2-C15-N16 -157°; N4 on C5 equatorial; C10 on C9 equatorial; C13 on C14 equatorial; O8 on C9 equatorial; C5 on C14 equatorial,0.001
3,O1-S2-N4-C5 -31°; S2-N4-C5-C6 89°; O1-S2-C15-N16 77°; N4 on C5 equatorial; C10 on C9 equatorial; C13 on C14 equatorial; O8 on C9 equatorial; C5 on C14 equatorial,0.038
4,O1-S2-N4-C5 -178°; S2-N4-C5-C6 -53°; O1-S2-C15-N16 46°; N4 on C5 equatorial; C10 on C9 equatorial; C13 on C14 equatorial; O8 on C9 equatorial; C5 on C14 equatorial,0.105

### O=S(=O)(N[C@H]1CCO[C@H]2CCCC[C@@H]12)c1ncno1

conformer,shape,energy above the lowest (eV)
1,O1-S2-N4-C5 -38°; S2-N4-C5-C6 154°; O1-S2-C15-N16 176°; N4 on C5 equatorial; C10 on C9 equatorial; C13 on C14 axial; O8 on C9 axial; C5 on C14 equatorial,0.000
2,O1-S2-N4-C5 41°; S2-N4-C5-C6 137°; O1-S2-C15-N16 -122°; N4 on C5 equatorial; C10 on C9 equatorial; C13 on C14 axial; O8 on C9 axial; C5 on C14 equatorial,0.008
3,O1-S2-N4-C5 -32°; S2-N4-C5-C6 137°; O1-S2-C15-N16 138°; N4 on C5 equatorial; C10 on C9 equatorial; C13 on C14 axial; O8 on C9 axial; C5 on C14 equatorial,0.019
4,O1-S2-N4-C5 -43°; S2-N4-C5-C6 96°; O1-S2-C15-N16 127°; N4 on C5 equatorial; C10 on C9 equatorial; C13 on C14 axial; O8 on C9 axial; C5 on C14 equatorial,0.025
5,O1-S2-N4-C5 -178°; S2-N4-C5-C6 105°; O1-S2-C15-N16 -148°; N4 on C5 equatorial; C10 on C9 equatorial; C13 on C14 axial; O8 on C9 axial; C5 on C14 equatorial,0.053

### O=S(=O)(N[C@H]1CCO[C@@H]2CCCC[C@@H]21)c1ncno1

conformer,shape,energy above the lowest (eV)
1,O1-S2-N4-C5 -43°; S2-N4-C5-C6 96°; O1-S2-C15-N16 125°; N4 on C5 axial; C10 on C9 equatorial; C13 on C14 axial; O8 on C9 axial; C5 on C14 equatorial,0.000
2,O1-S2-N4-C5 -29°; S2-N4-C5-C6 164°; O1-S2-C15-N16 155°; N4 on C5 axial; C10 on C9 equatorial; C13 on C14 axial; O8 on C9 axial; C5 on C14 equatorial,0.028
3,O1-S2-N4-C5 177°; S2-N4-C5-C6 142°; O1-S2-C15-N16 -168°; N4 on C5 axial; C10 on C9 equatorial; C13 on C14 axial; O8 on C9 axial; C5 on C14 equatorial,0.061
4,O1-S2-N4-C5 -60°; S2-N4-C5-C6 56°; O1-S2-C15-N16 29°; N4 on C5 axial; C10 on C9 equatorial; C13 on C14 axial; O8 on C9 axial; C5 on C14 equatorial,0.102
5,O1-S2-N4-C5 -180°; S2-N4-C5-C6 84°; O1-S2-C15-N16 -81°,0.258

### Cc1cccc(/C=C/Cl)c1

conformer,shape,energy above the lowest (eV)
1,C5-C6-C7-C8 14°,0.000
2,C5-C6-C7-C8 165°,0.000

### Cc1cccc(/C=C\Cl)c1

conformer,shape,energy above the lowest (eV)
1,C5-C6-C7-C8 -161°,0.000
2,C5-C6-C7-C8 20°,0.002

### O=C(N[C@H]1CC[C@H]1CCC[C@H]1CCCCSCC1)[C@H]1CCCCS1

conformer,shape,energy above the lowest (eV)
1,O1-C2-N3-C4 -5°; C2-N3-C4-C5 122°; C6-C7-C8-C9 -156°; C7-C8-C9-C10 -95°; C8-C9-C10-C11 60°; C2 on C19 equatorial,0.000
2,O1-C2-N3-C4 -5°; C2-N3-C4-C5 77°; C6-C7-C8-C9 -70°; C7-C8-C9-C10 179°; C8-C9-C10-C11 -173°; C2 on C19 equatorial,0.037
3,O1-C2-N3-C4 -5°; C2-N3-C4-C5 175°; C6-C7-C8-C9 -91°; C7-C8-C9-C10 58°; C8-C9-C10-C11 179°,0.186
4,O1-C2-N3-C4 -1°; C2-N3-C4-C5 86°; C6-C7-C8-C9 -64°; C7-C8-C9-C10 -63°; C8-C9-C10-C11 180°,0.193
5,O1-C2-N3-C4 9°; C2-N3-C4-C5 -38°; C6-C7-C8-C9 -78°; C7-C8-C9-C10 171°; C8-C9-C10-C11 88°; C2 on C19 equatorial,0.235